A distorted molecule: computed positions (Å) and forces (eV/Å, ±0.009); atoms in the order of the SMILES, hydrogens last

**O=CC[C@@H](CS)c1ccc([N+](=O)[O-])cc1**

Energy above the relaxed shape: 1.437 eV

O1: at (2.842, 1.380, -2.857); force (-0.003, 0.001, 0.002)
C2: at (3.178, 0.709, -1.911); force (-0.004, 0.001, -0.012)
C3: at (2.235, 0.147, -0.885); force (-0.024, -0.013, 0.023)
C4: at (0.774, 0.480, -1.150); force (-0.062, 0.096, -0.045)
C5: at (0.214, -0.291, -2.359); force (0.021, 0.003, 0.023)
S6: at (0.253, -2.099, -2.224); force (0.006, -0.007, -0.005)
C7: at (-0.109, 0.291, 0.058); force (0.488, 0.298, -0.862)
C8: at (0.127, -0.707, 1.006); force (2.560, 1.571, -4.443)
C9: at (-0.764, -0.732, 1.938); force (1.679, -8.566, 8.490)
C10: at (-1.829, -0.052, 2.205); force (-3.529, 3.685, -0.834)
N11: at (-2.739, -0.236, 3.341); force (0.301, -0.447, 0.215)
O12: at (-3.707, 0.507, 3.417); force (0.148, -0.004, -0.133)
O13: at (-2.476, -1.122, 4.140); force (0.015, 0.055, -0.074)
C14: at (-2.099, 0.949, 1.285); force (-0.655, 0.620, -0.061)
C15: at (-1.230, 1.111, 0.216); force (-0.067, 0.064, -0.044)
H16: at (4.244, 0.474, -1.746); force (0.014, -0.003, 0.000)
H17: at (2.557, 0.534, 0.087); force (0.009, 0.005, 0.007)
H18: at (2.399, -0.934, -0.847); force (0.005, 0.000, -0.004)
H19: at (0.725, 1.534, -1.434); force (0.006, 0.002, -0.029)
H20: at (-0.807, 0.024, -2.560); force (-0.009, 0.008, -0.007)
H21: at (0.813, -0.061, -3.239); force (0.001, 0.002, -0.005)
H22: at (-0.672, -2.212, -1.265); force (-0.013, -0.001, 0.006)
H23: at (0.983, -1.358, 0.906); force (-0.225, -0.063, 0.305)
H24: at (-0.558, -1.653, 2.824); force (-0.650, 2.610, -2.437)
H25: at (-2.963, 1.579, 1.417); force (-0.029, 0.110, -0.103)
H26: at (-1.423, 1.891, -0.510); force (0.017, -0.025, 0.027)